Calculated geometry (isolated molecules, Å, at the energy minimum)

16
C5H7NO2Si
Si -1.1038 -0.9699 -1.4681
H 2.0542 0.0243 -1.2523
C 0.9217 1.2500 1.3991
C -0.0233 0.3046 -0.5915
C -0.8738 -0.3964 1.6547
H -2.4975 -0.4922 -1.4659
H 1.5172 -1.1401 -0.0188
H -1.1534 1.5197 0.8746
O 1.0712 1.9812 2.3270
N -1.2259 -1.3144 2.2633
C 1.4300 -0.1123 -0.3750
H -0.0249 1.2161 -1.1950
C -0.4123 0.7255 0.8344
H -0.6148 -1.0864 -2.8546
H -0.9980 -2.2697 -0.7863
O 1.9335 0.7601 0.6545
SMILES: N#C[C@H]1C(=O)OC[C@H]1[SiH3]

16
C5H7NO2Si
O -0.8449 -0.0193 2.0310
H 0.9181 -0.4938 -2.7140
H 1.1070 1.1952 0.3172
H 2.2824 -1.0972 -0.8116
H -1.0054 -1.8863 1.2057
H -1.2815 -0.4247 -0.6697
N -0.7647 2.7880 -1.6360
C -0.4097 2.0419 -0.8281
C 0.0357 1.0530 0.1426
O -0.9563 2.2204 2.0572
C -0.2784 -0.4009 -0.2372
H 0.5862 -2.6199 -1.6071
Si 0.9424 -1.2012 -1.4237
C -0.3337 -1.0359 1.1506
C -0.6501 1.2098 1.5086
H 0.6528 -1.3291 1.5146
SMILES: N#C[C@H]1C(=O)OC[C@@H]1[SiH3]